**Acidities of NNC12CCOCC1CCN2, computed (gas phase, 298.15 K, from a machine-learned potential, ±2 kJ/mol)**

ion formed: atom, deprotonation enthalpy (kJ/mol)
- NNC12CCOCC1CC[N-]2: N, 1580
- N[N-]C12CCOCC1CCN2: N, 1595
- [NH-]NC12CCOCC1CCN2: N, 1596